**Computed conformers (gas phase, atoms numbered as in the SMILES, hydrogens last, ±0.004 eV)**

CC(=O)OC[C@H](N)C(F)(F)F

| conformer | shape | relative energy (eV) |
| --- | --- | --- |
| 1 | C1-C2-O4-C5 -179°; C2-O4-C5-C6 178°; O4-C5-C6-N7 56°; C5-C6-N7-H18 -61°; C5-C6-C8-F9 -173° | 0.000 |
| 2 | C1-C2-O4-C5 -178°; C2-O4-C5-C6 73°; O4-C5-C6-N7 172°; C5-C6-N7-H18 -70°; C5-C6-C8-F9 -68° | 0.014 |
| 3 | C1-C2-O4-C5 -176°; C2-O4-C5-C6 114°; O4-C5-C6-N7 54°; C5-C6-N7-H18 -59°; C5-C6-C8-F9 -58° | 0.017 |
| 4 | C1-C2-O4-C5 180°; C2-O4-C5-C6 -76°; O4-C5-C6-N7 -57°; C5-C6-N7-H18 -64°; C5-C6-C8-F9 -60° | 0.029 |
| 5 | C1-C2-O4-C5 179°; C2-O4-C5-C6 -175°; O4-C5-C6-N7 -168°; C5-C6-N7-H18 -64°; C5-C6-C8-F9 177° | 0.053 |

NC/N=C/C=C/C(=O)O

| conformer | shape | relative energy (eV) |
| --- | --- | --- |
| 1 | H10-N1-C2-N3 -61°; N1-C2-N3-C4 126°; N3-C4-C5-C6 -179°; C5-C6-C7-O8 0°; C6-C7-O9-H17 180° | 0.000 |
| 2 | H10-N1-C2-N3 -59°; N1-C2-N3-C4 -178°; N3-C4-C5-C6 179°; C5-C6-C7-O8 179°; C6-C7-O9-H17 180° | 0.062 |
| 3 | H10-N1-C2-N3 58°; N1-C2-N3-C4 123°; N3-C4-C5-C6 1°; C5-C6-C7-O8 -1°; C6-C7-O9-H17 180° | 0.088 |
| 4 | H10-N1-C2-N3 57°; N1-C2-N3-C4 123°; N3-C4-C5-C6 -180°; C5-C6-C7-O8 0°; C6-C7-O9-H17 -180° | 0.106 |

NC/N=C\C=C/C(=O)O

| conformer | shape | relative energy (eV) |
| --- | --- | --- |
| 1 | H10-N1-C2-N3 59°; N1-C2-N3-C4 -178°; N3-C4-C5-C6 179°; C5-C6-C7-O8 0°; C6-C7-O9-H17 180° | 0.000 |
| 2 | H10-N1-C2-N3 58°; N1-C2-N3-C4 180°; N3-C4-C5-C6 -180°; C5-C6-C7-O8 180°; C6-C7-O9-H17 180° | 0.048 |

CN(C)COC(=O)OCc1ccc(C#N)cc1

| conformer | shape | relative energy (eV) |
| --- | --- | --- |
| 1 | C1-N2-C4-O5 -70°; N2-C4-O5-C6 98°; C4-O5-C6-O7 1°; O5-C6-O8-C9 -177°; C6-O8-C9-C10 79° | 0.000 |
| 2 | C1-N2-C4-O5 -65°; N2-C4-O5-C6 179°; C4-O5-C6-O7 1°; O5-C6-O8-C9 177°; C6-O8-C9-C10 -80° | 0.011 |
| 3 | C1-N2-C4-O5 66°; N2-C4-O5-C6 -176°; C4-O5-C6-O7 1°; O5-C6-O8-C9 -177°; C6-O8-C9-C10 83° | 0.011 |
| 4 | C1-N2-C4-O5 66°; N2-C4-O5-C6 -178°; C4-O5-C6-O7 0°; O5-C6-O8-C9 -176°; C6-O8-C9-C10 77° | 0.021 |
| 5 | C1-N2-C4-O5 65°; N2-C4-O5-C6 179°; C4-O5-C6-O7 -179°; O5-C6-O8-C9 -178°; C6-O8-C9-C10 87° | 0.129 |

C1CCC(OC[C@H]2CCCSCC2)C1

| conformer | shape | relative energy (eV) |
| --- | --- | --- |
| 1 | C3-C4-O5-C6 171°; C4-O5-C6-C7 -169°; O5-C6-C7-C8 66° | 0.000 |
| 2 | C3-C4-O5-C6 164°; C4-O5-C6-C7 174°; O5-C6-C7-C8 178° | 0.013 |
| 3 | C3-C4-O5-C6 80°; C4-O5-C6-C7 179°; O5-C6-C7-C8 -179° | 0.018 |
| 4 | C3-C4-O5-C6 -167°; C4-O5-C6-C7 -180°; O5-C6-C7-C8 178° | 0.062 |
| 5 | C3-C4-O5-C6 -73°; C4-O5-C6-C7 -176°; O5-C6-C7-C8 -68° | 0.080 |

OCc1cnnc(COB(O)O)n1

| conformer | shape | relative energy (eV) |
| --- | --- | --- |
| 1 | H14-O1-C2-C3 12°; O1-C2-C3-C4 173°; N6-C7-C8-O9 79°; C7-C8-O9-B10 -83°; C8-O9-B10-O11 14°; hydrogen bond O1-H···N13 2.06 Å; hydrogen bond O11-H···N6 1.98 Å | 0.000 |
| 2 | H14-O1-C2-C3 -56°; O1-C2-C3-C4 -129°; N6-C7-C8-O9 114°; C7-C8-O9-B10 84°; C8-O9-B10-O11 163°; hydrogen bond O12-H···N13 1.94 Å | 0.081 |
| 3 | H14-O1-C2-C3 -73°; O1-C2-C3-C4 86°; N6-C7-C8-O9 110°; C7-C8-O9-B10 84°; C8-O9-B10-O11 163°; hydrogen bond O12-H···N13 1.98 Å | 0.170 |
| 4 | H14-O1-C2-C3 4°; O1-C2-C3-C4 179°; N6-C7-C8-O9 105°; C7-C8-O9-B10 -147°; C8-O9-B10-O11 178°; hydrogen bond O1-H···N13 2.03 Å | 0.194 |